**Isomers (calculated, isolated molecules, 298.15 K)**

**C10H16 (±0.2 kcal/mol)**

isomer	ΔH relative to the lowest isomer listed (kcal/mol)
C1CC1[C@@H]1CC[C@@H]1C1CC1	1.5
C1CC1[C@H]1CC[C@@H]1C1CC1	0.0

**C2H6N2S (±0.2 kcal/mol)**

isomer	ΔH relative to the lowest isomer listed (kcal/mol)
N[N@]1C[C@@H]1S	57.7
N[C@H]1C[N@]1S	45.2
C/N=N/CS	40.8
N[C@H]1N[C@H]1S	34.8
CS/C=N\N	33.6
NC/N=C\S	20.5
N=C(S)CN	14.1
N/C=N/CS	14.0
N=C(N)CS	5.3
NCC(N)=S	3.8
CNC(N)=S	0.0

**C7H11FO (±0.19 kcal/mol)**

isomer	ΔH relative to the lowest isomer listed (kcal/mol)
OCC[C@H]1C[C@H]1/C=C/F	2.0
OCC[C@H]1C[C@@H]1/C=C/F	1.3
OCC[C@H]1C[C@H]1/C=C\F	0.6
OCC[C@H]1C[C@@H]1/C=C\F	0.0

**C9H19NO (±0.2 kcal/mol)**

isomer	ΔH relative to the lowest isomer listed (kcal/mol)
CCO[C@H]1CCC[C@H](CN)C1	0.1
CCO[C@H]1CCC[C@@H](CN)C1	0.0

**C14H16BNO2 (±0.3 kcal/mol)**

isomer	ΔH relative to the lowest isomer listed (kcal/mol)
C=C[C@H](C[C@@H](C=C)c1ccc(C#N)cc1)B(O)O	1.7
C=C[C@@H](C[C@@H](C=C)B(O)O)c1ccc(C#N)cc1	0.0

**C6H10F2N2O2S (±0.2 kcal/mol)**

isomer	ΔH relative to the lowest isomer listed (kcal/mol)
CN(C)[C@H]1C[C@](C(F)F)([N+](=O)[O-])S1	0.6
CN(C)[C@H]1C[C@@](C(F)F)([N+](=O)[O-])S1	0.0

**C14H27NOSi (±0.7 kcal/mol)**

isomer	ΔH relative to the lowest isomer listed (kcal/mol)
C[Si](C)(C)N1CC(OC[C@H]2C[C@@H]3CCC[C@@H]32)C1	13.8
C[C@H]1CC[C@H]2CO[C@H]3[C@H](C[C@H]3[Si](C)(C)C)[C@@H]2N1	0.0

**C10H14 (±0.2 kcal/mol)**

isomer	ΔH relative to the lowest isomer listed (kcal/mol)
C#C[C@@H]1CC[C@H](C=C)CC1	1.8
C#C[C@@H]1CC[C@@H](C=C)CC1	0.0